# Calculated tautomeric equilibria (isolated molecules, 298.15 K, ±1.7 kJ/mol)

tautomer A: tautomer B; ΔH (A to B) (kJ/mol); ΔG (A to B) (kJ/mol)
O=C1COC(C2CC2)=N1: Oc1coc(C2CC2)n1; 35.7; 35.4